Enthalpies of isomers of C8H10OS (computed, isolated molecules, 298.15 K, ±0.8 kJ/mol):

isomer	relative enthalpy (kJ/mol)
C=C/C=C(/CC=C)C(=O)S	10
C=C/C=C(\CC=C)C(=O)S	0